Deprotonation enthalpies, computed (gas phase, 298.15 K, machine-learned potential, ±0.7 kcal/mol)

CC(c1ccsc1)n1cc(C(F)(F)S(=O)(=O)C2CCCCN2)nn1

{"ion_formed": "CC(c1ccsc1)n1cc(C(F)(F)S(=O)(=O)[C-]2CCCCN2)nn1", "atom": "C", "deprotonation_enthalpy_kcal_per_mol": 353.6}

CC(c1cnco1)c1ccn(B(O)O)c1CN

{"ion_formed": "CC(c1cnco1)c1ccn(B([O-])O)c1CN", "atom": "O", "deprotonation_enthalpy_kcal_per_mol": 343.5}